## Isomers (calculated, isolated molecules, 298.15 K, from a machine-learned potential, ±1.2 kJ/mol)

### C7H6N2O

isomer	ΔH relative to the lowest isomer listed (kJ/mol)
CC#C[C@H]1C(=O)N[C@@H]1C#N	0.0
CC#C[C@H]1C(=O)N[C@H]1C#N	1.4

### C13H24N4O2S

isomer	ΔH relative to the lowest isomer listed (kJ/mol)
NN[C@H]1CNC[C@]2(S(=O)(=O)[C@H]3C[C@H]4CN[C@H]4C3)CC[C@@H]12	0.0
NN[C@H]1CNC[C@@]2(S(=O)(=O)[C@H]3C[C@H]4CN[C@H]4C3)CC[C@H]12	15.5

### C11H15F3N4O2S

isomer	ΔH relative to the lowest isomer listed (kJ/mol)
C#C[C@]12N[C@H](C(N)=O)C[C@@]1(CN)[C@H](OC(F)(F)F)NCS2	0.0
C#C[C@]12N[C@H](C(N)=O)C[C@@]1(CN)[C@@H](OC(F)(F)F)NCS2	7.4
C#C[C@]12N[C@@H](C(N)=O)C[C@]1(CN)[C@@H](OC(F)(F)F)NCS2	17.7
C#C[C@]12N[C@H](C(N)=O)C[C@]1(CN)[C@@H](OC(F)(F)F)NCS2	22.7

### C12H18N4O

isomer	ΔH relative to the lowest isomer listed (kJ/mol)
C[C@]1(/N=C/c2cn[nH]n2)C[C@H]2CCCCO[C@H]21	0.0
C[C@]1(/N=C/c2cn[nH]n2)C[C@@H]2CCCCO[C@H]21	6.1
C[C@]1(/N=C\c2cn[nH]n2)C[C@H]2CCCCO[C@H]21	18.3
C[C@]1(/N=C\c2cn[nH]n2)C[C@H]2CCCCO[C@@H]21	24.9

### C18H17N5O

isomer	ΔH relative to the lowest isomer listed (kJ/mol)
N[C@]1(/N=C/c2ccccc2)CO[C@H]1Nc1cnc2ccncc2c1	0.0
N[C@]1(/N=C/c2ccccc2)CO[C@@H]1Nc1cnc2ccncc2c1	3.1
N[C@]1(/N=C\c2ccccc2)CO[C@@H]1Nc1cnc2ccncc2c1	22.4
N[C@]1(/N=C\c2ccccc2)CO[C@H]1Nc1cnc2ccncc2c1	25.8

### C7H11ClO

isomer	ΔH relative to the lowest isomer listed (kJ/mol)
CCCC(=O)/C=C/CCl	0.0
CCCC(=O)/C=C\CCl	5.4